Enthalpies of isomers, calculated (isolated molecules, 298.15 K)

C8H13NO (±0.8 kJ/mol):

isomer                    ΔH relative to the lowest isomer listed (kJ/mol)
C=C[C@@H](O)N/C=C\C(=C)C  8
C=C[C@@H](O)N/C=C/C(=C)C  0

C17H24N4O (±1.3 kJ/mol):

isomer                                                      ΔH relative to the lowest isomer listed (kJ/mol)
O=C(Nc1ccccc1)[C@@H]1CCC[C@@H]2NC[C@@H]3NCN[C@H]3[C@@H]21   41
O=C(Nc1ccccc1)[C@@H]1CCC[C@@H]2NC[C@@H]3NCN[C@@H]3[C@@H]21  37
O=C(Nc1ccccc1)[C@@H]1CCC[C@@H]2NC[C@H]3NCN[C@H]3[C@@H]21    33
O=C(Nc1ccccc1)[C@@H]1CCC[C@@H]2NC[C@H]3NCN[C@H]3[C@H]21     0

C3H5ClS (±1 kJ/mol):

isomer         ΔH relative to the lowest isomer listed (kJ/mol)
SC/C=C\Cl      19
S/C=C/CCl      17
ClC[C@@H]1CS1  9
C/C(S)=C/Cl    0

C18H28N4O (±1.4 kJ/mol):

isomer                                               ΔH relative to the lowest isomer listed (kJ/mol)
C=C[C@@]1(N(C)C)NCC[C@@H](C)[C@@H]1NC(=O)c1cnccc1CC  20
C=C[C@@]1(N(C)C)NCC[C@H](C)[C@H]1NC(=O)c1cnccc1CC    18
C=C[C@@]1(N(C)C)NCC[C@H](C)[C@@H]1NC(=O)c1cnccc1CC   8
C=C[C@@]1(N(C)C)NCC[C@@H](C)[C@H]1NC(=O)c1cnccc1CC   0

C8H13NOS (±2 kJ/mol):

isomer               ΔH relative to the lowest isomer listed (kJ/mol)
CSc1cc(C(C)(C)C)on1  127
CCC(C)(C)c1scnc1O    0

C10H16O (±0.9 kJ/mol):

isomer                              ΔH relative to the lowest isomer listed (kJ/mol)
C=C[C@@H](C)C[C@@H](C=C)[C@H]1CO1   5
C=C[C@@H](C)C[C@@H](C=C)[C@@H]1CO1  2
C=C[C@@H](C)C[C@H](C=C)[C@@H]1CO1   2
C=C[C@@H](C)C[C@H](C=C)[C@H]1CO1    0